Conformers (computed, isolated molecules, atoms numbered as in the SMILES, hydrogens last, ±0.1 kcal/mol):

Cc1cncc(C(N)=O)c1

conformer: shape, ΔE (kcal/mol)
1: C5-C6-C7-N8 20°; C6-C7-N8-H16 173°, 0.00
2: C5-C6-C7-N8 -158°; C6-C7-N8-H16 23°, 0.97

CS[C@H](CCc1cnncn1)c1cncnn1

1: C1-S2-C3-C4 63°; S2-C3-C4-C5 175°; C3-C4-C5-C6 -60°; C4-C5-C6-C7 -95°; S2-C3-C12-C13 -82°, 0.00
2: C1-S2-C3-C4 57°; S2-C3-C4-C5 52°; C3-C4-C5-C6 57°; C4-C5-C6-C7 -129°; S2-C3-C12-C13 -83°, 0.01
3: C1-S2-C3-C4 62°; S2-C3-C4-C5 171°; C3-C4-C5-C6 -179°; C4-C5-C6-C7 -91°; S2-C3-C12-C13 -74°, 0.53
4: C1-S2-C3-C4 65°; S2-C3-C4-C5 60°; C3-C4-C5-C6 -84°; C4-C5-C6-C7 136°; S2-C3-C12-C13 -76°, 0.63
5: C1-S2-C3-C4 63°; S2-C3-C4-C5 66°; C3-C4-C5-C6 72°; C4-C5-C6-C7 99°; S2-C3-C12-C13 -75°, 0.87

CC(=O)N[C@H](C[C@](CCl)(CBr)c1cnccn1)c1nscc1Cl

1: C1-C2-N4-C5 -175°; C2-N4-C5-C6 -165°; N4-C5-C6-C7 -85°; C5-C6-C7-C8 172°; C6-C7-C8-Cl9 178°, 0.00
2: C1-C2-N4-C5 -175°; C2-N4-C5-C6 -113°; N4-C5-C6-C7 83°; C5-C6-C7-C8 -61°; C6-C7-C8-Cl9 -57°, 1.03
3: C1-C2-N4-C5 -178°; C2-N4-C5-C6 -73°; N4-C5-C6-C7 -72°; C5-C6-C7-C8 50°; C6-C7-C8-Cl9 62°, 2.04
4: C1-C2-N4-C5 -177°; C2-N4-C5-C6 -77°; N4-C5-C6-C7 -72°; C5-C6-C7-C8 172°; C6-C7-C8-Cl9 62°, 2.29
5: C1-C2-N4-C5 -174°; C2-N4-C5-C6 -153°; N4-C5-C6-C7 172°; C5-C6-C7-C8 73°; C6-C7-C8-Cl9 56°, 3.20

CC(=O)N[C@H](C[C@@](CCl)(CBr)c1cnccn1)c1nscc1Cl

1: C1-C2-N4-C5 -178°; C2-N4-C5-C6 -112°; N4-C5-C6-C7 63°; C5-C6-C7-C8 54°; C6-C7-C8-Cl9 169°, 0.00
2: C1-C2-N4-C5 -177°; C2-N4-C5-C6 -76°; N4-C5-C6-C7 -71°; C5-C6-C7-C8 -67°; C6-C7-C8-Cl9 -57°, 1.01
3: C1-C2-N4-C5 18°; C2-N4-C5-C6 -159°; N4-C5-C6-C7 59°; C5-C6-C7-C8 48°; C6-C7-C8-Cl9 54°, 3.31
4: C1-C2-N4-C5 178°; C2-N4-C5-C6 -82°; N4-C5-C6-C7 153°; C5-C6-C7-C8 -67°; C6-C7-C8-Cl9 -176°, 3.34
5: C1-C2-N4-C5 -11°; C2-N4-C5-C6 -93°; N4-C5-C6-C7 169°; C5-C6-C7-C8 73°; C6-C7-C8-Cl9 57°, 3.78

O=C(O)COCS

1: O1-C2-O3-H8 0°; O1-C2-C4-O5 -8°; C2-C4-O5-C6 74°; C4-O5-C6-S7 68°; O5-C6-S7-H13 67°, 0.00
2: O1-C2-O3-H8 179°; O1-C2-C4-O5 -176°; C2-C4-O5-C6 -174°; C4-O5-C6-S7 69°; O5-C6-S7-H13 71°; hydrogen bond O3-H···O5 1.94 Å, 1.31
3: O1-C2-O3-H8 0°; O1-C2-C4-O5 -173°; C2-C4-O5-C6 -80°; C4-O5-C6-S7 -68°; O5-C6-S7-H13 -68°, 1.38
4: O1-C2-O3-H8 -178°; O1-C2-C4-O5 -167°; C2-C4-O5-C6 86°; C4-O5-C6-S7 70°; O5-C6-S7-H13 68°; hydrogen bond O3-H···O5 2.01 Å, 2.11
5: O1-C2-O3-H8 0°; O1-C2-C4-O5 7°; C2-C4-O5-C6 -71°; C4-O5-C6-S7 134°; O5-C6-S7-H13 -70°, 2.69

C[C@H]1NCN(C(=O)n2nnnc2C(=O)O)[C@@H]1Cl

1: C4-N5-C6-O7 4°; N5-C6-N8-N9 -72°; N11-C12-C13-O14 172°; C12-C13-O15-H25 1°; hydrogen bond O15-H···N11 2.21 Å, 0.00
2: C4-N5-C6-O7 173°; N5-C6-N8-N9 -94°; N11-C12-C13-O14 170°; C12-C13-O15-H25 1°; hydrogen bond O15-H···N11 2.24 Å, 0.38
3: C4-N5-C6-O7 4°; N5-C6-N8-N9 -63°; N11-C12-C13-O14 157°; C12-C13-O15-H25 178°, 0.61
4: C4-N5-C6-O7 3°; N5-C6-N8-N9 -60°; N11-C12-C13-O14 154°; C12-C13-O15-H25 178°, 0.61